**Conformers (computed, gas phase, atoms numbered as in the SMILES, hydrogens last, machine-learned potential, ±0.4 kJ/mol)**

C#CC/N=C(/CCC(=O)O)OC

conformer,shape,energy above the lowest (kJ/mol)
1,C2-C3-N4-C5 79°; N4-C5-C6-C7 11°; C5-C6-C7-C8 -79°; C6-C7-C8-O9 -111°; C7-C8-O10-H20 -5°; hydrogen bond O10-H···N4 1.77 Å,0.00
2,C2-C3-N4-C5 176°; N4-C5-C6-C7 -8°; C5-C6-C7-C8 79°; C6-C7-C8-O9 108°; C7-C8-O10-H20 6°; hydrogen bond O10-H···N4 1.80 Å,0.11
3,C2-C3-N4-C5 -177°; N4-C5-C6-C7 8°; C5-C6-C7-C8 69°; C6-C7-C8-O9 21°; C7-C8-O10-H20 -179°,0.85
4,C2-C3-N4-C5 78°; N4-C5-C6-C7 1°; C5-C6-C7-C8 -179°; C6-C7-C8-O9 4°; C7-C8-O10-H20 -180°,3.10
5,C2-C3-N4-C5 -180°; N4-C5-C6-C7 0°; C5-C6-C7-C8 180°; C6-C7-C8-O9 0°; C7-C8-O10-H20 -180°,3.27

C#CC/N=C(\CCC(=O)O)OC

conformer,shape,energy above the lowest (kJ/mol)
1,C2-C3-N4-C5 72°; N4-C5-C6-C7 125°; C5-C6-C7-C8 -69°; C6-C7-C8-O9 -11°; C7-C8-O10-H20 179°,0.00
2,C2-C3-N4-C5 179°; N4-C5-C6-C7 -123°; C5-C6-C7-C8 69°; C6-C7-C8-O9 13°; C7-C8-O10-H20 -178°,6.33
3,C2-C3-N4-C5 69°; N4-C5-C6-C7 -117°; C5-C6-C7-C8 -79°; C6-C7-C8-O9 -44°; C7-C8-O10-H20 178°,7.72
4,C2-C3-N4-C5 -172°; N4-C5-C6-C7 -166°; C5-C6-C7-C8 64°; C6-C7-C8-O9 18°; C7-C8-O10-H20 -178°,7.79

CC(=O)C[C@@H]1C=C1C(C)=O

conformer,shape,energy above the lowest (kJ/mol)
1,C1-C2-C4-C5 -95°; C2-C4-C5-C6 159°; C6-C7-C8-C9 19°,0.00
2,C1-C2-C4-C5 173°; C2-C4-C5-C6 145°; C6-C7-C8-C9 148°,1.10
3,C1-C2-C4-C5 -175°; C2-C4-C5-C6 -85°; C6-C7-C8-C9 7°,1.41
4,C1-C2-C4-C5 103°; C2-C4-C5-C6 34°; C6-C7-C8-C9 22°,2.32
5,C1-C2-C4-C5 43°; C2-C4-C5-C6 130°; C6-C7-C8-C9 -8°,5.08

C[Si](C)(C)[C@@H](CO)Nc1nnnc(C#N)c1S(=O)(=O)c1nnon1

conformer,shape,energy above the lowest (kJ/mol)
1,C1-Si2-C5-C6 41°; Si2-C5-C6-O7 56°; C5-C6-O7-H37 169°; Si2-C5-N8-C9 146°; C5-N8-C9-N10 -1°; hydrogen bond N8-H···O18 2.00 Å,0.00
2,C1-Si2-C5-C6 40°; Si2-C5-C6-O7 56°; C5-C6-O7-H37 168°; Si2-C5-N8-C9 137°; C5-N8-C9-N10 3°; hydrogen bond N8-H···O19 2.00 Å,3.64
3,C1-Si2-C5-C6 -161°; Si2-C5-C6-O7 -54°; C5-C6-O7-H37 -77°; Si2-C5-N8-C9 154°; C5-N8-C9-N10 -1°; hydrogen bond N8-H···O18 1.91 Å,9.76
4,C1-Si2-C5-C6 77°; Si2-C5-C6-O7 -51°; C5-C6-O7-H37 -73°; Si2-C5-N8-C9 96°; C5-N8-C9-N10 8°; hydrogen bond N8-H···O19 1.91 Å,10.35